Computed proton affinities of CC#Cc1ccnc(C)n1 (gas phase, 298.15 K, ±0.5 kcal/mol):

ion formed,atom,proton affinity (kcal/mol)
CC#Cc1ccnc(C)[nH+]1,N,224.0
CC#Cc1cc[nH+]c(C)n1,N,223.4